Calculated positions (Å) and forces (kcal/mol/Å, ±0.2), distorted molecules. Atoms in the order of the SMILES, hydrogens last

# C(=C/C1CCC1)/C1CCC1

Energy above the relaxed shape: 39.2 kcal/mol

26
positions, forces
C 1.289 -0.484 0.079 -25.8 -8.0 0.8
C 0.969 0.334 -0.953 -58.0 -8.4 60.3
C -0.409 1.007 -1.174 85.8 -25.9 -86.4
C -0.975 0.818 -2.671 -83.9 -46.7 59.6
C -1.549 2.292 -2.510 133.2 -16.3 -115.6
C -0.435 2.497 -1.533 7.6 32.7 99.4
C 0.343 -0.998 1.149 57.4 -0.2 30.3
C 0.263 -2.488 1.526 86.3 -5.7 -24.3
C 0.207 -2.186 3.028 39.8 8.9 -40.5
C 0.880 -0.837 2.655 -19.4 31.2 -2.4
H 2.315 -0.849 0.185 -5.7 1.8 -4.2
H 1.753 0.565 -1.564 39.7 20.4 -43.2
H -1.054 0.655 -0.461 -43.2 -7.0 37.9
H -0.193 0.671 -3.343 29.9 8.0 -27.5
H -1.703 -0.123 -2.822 29.7 50.2 6.8
H -2.438 2.354 -2.101 -100.8 5.2 39.4
H -1.397 2.856 -3.483 -19.5 -7.0 28.9
H -0.673 3.092 -0.573 5.6 -7.7 -36.3
H 0.555 2.858 -1.854 -13.8 -5.7 -10.1
H -0.632 -0.602 1.092 -24.8 15.1 -3.2
H 1.284 -2.967 1.156 -43.9 16.7 25.3
H -0.488 -3.023 1.083 -45.3 -34.4 -23.3
H -0.804 -2.083 3.296 -26.0 4.6 17.7
H 0.769 -2.862 3.638 0.1 -5.6 13.6
H 1.979 -0.813 2.749 -10.9 -7.0 -6.1
H 0.488 0.081 3.125 5.7 -9.3 3.0

Bond to hydrogen, length, relaxed length, force on H away from its neighbour:
C1–H11 1.094 1.087 -6.4
C2–H12 1.020 1.087 61.0
C3–H13 1.024 1.090 56.0
C4–H14 1.041 1.090 39.1
C4–H15 1.199 1.088 -58.3
C5–H16 0.981 1.089 108.2
C5–H17 1.135 1.086 -30.9
C6–H18 1.154 1.088 -35.3
C6–H19 1.102 1.090 -11.3
C7–H20 1.054 1.089 28.8
C8–H21 1.187 1.091 -52.4
C8–H22 1.023 1.087 61.3
C9–H23 1.051 1.090 30.0
C9–H24 1.070 1.087 11.3
C10–H25 1.103 1.091 -11.5
C10–H26 1.103 1.088 -8.5

# CN(C)/C(COc1ccccc1)=N\O

Energy above the relaxed shape: 120.0 kcal/mol

28
positions, forces
C -1.397 2.040 0.499 194.0 232.0 82.1
N -0.197 2.054 -0.374 17.2 -6.0 23.6
C 1.049 2.390 0.390 40.2 -122.8 -11.8
C -0.184 1.135 -1.435 309.8 44.1 234.5
C 1.186 0.284 -1.668 -82.4 57.6 -78.2
O 1.761 -0.301 -0.664 -3.1 -90.6 125.0
C 0.928 -1.209 0.099 -26.6 -7.1 -27.4
C 1.339 -1.703 1.307 85.9 13.5 17.6
C 0.715 -2.685 2.068 -46.7 18.3 -73.6
C -0.506 -3.207 1.454 -8.5 -36.4 113.5
C -1.065 -2.771 0.274 104.0 54.5 37.9
C -0.279 -1.727 -0.341 -31.4 -18.7 -38.8
N -0.970 0.889 -2.220 -233.9 -21.7 -179.9
O -2.043 1.878 -1.926 -69.2 -37.6 -132.6
H -1.889 3.053 0.316 9.9 -28.8 23.4
H -1.033 1.847 1.567 -15.4 15.4 -30.7
H -1.982 1.412 0.279 -183.3 -205.0 -75.0
H 1.990 2.295 -0.255 -35.4 0.3 14.4
H 1.097 3.332 0.773 -16.4 62.2 20.3
H 1.304 1.628 1.356 -22.9 40.4 -56.7
H 1.975 0.838 -2.109 7.9 29.0 -13.8
H 0.775 -0.305 -2.477 9.1 -26.3 -5.0
H 2.388 -1.353 1.463 -19.2 -6.7 21.8
H 1.102 -2.936 3.028 -0.5 -11.9 7.4
H -1.087 -3.905 2.236 25.4 28.2 -53.1
H -1.967 -3.139 -0.046 -41.0 -12.3 -25.3
H -0.617 -1.456 -1.312 -7.8 11.2 -14.7
H -2.573 1.698 -2.887 40.4 24.9 95.2

Bond to hydrogen, length, relaxed length, force on H away from its neighbour:
C1–H15 1.141 1.090 -33.6
C1–H16 1.145 1.091 -36.1
C1–H17 0.886 1.084 285.0
C3–H18 1.145 1.085 -37.2
C3–H19 1.018 1.090 64.4
C3–H20 1.257 1.093 -72.7
C5–H21 1.060 1.088 26.8
C5–H22 1.082 1.089 14.6
C8–H23 1.117 1.080 -17.1
C9–H24 1.065 1.080 9.3
C10–H25 1.198 1.081 -63.4
C11–H26 1.025 1.081 48.4
C12–H27 1.063 1.079 18.8
O14–H28 1.112 0.959 -105.5

# N#Cc1ccc(CP(=O)(O)O)cc1

Energy above the relaxed shape: 49.9 kcal/mol

21
positions, forces
N -3.003 1.567 -4.089 52.2 -32.4 81.3
C -2.387 1.142 -3.146 -28.0 0.8 -62.5
C -1.656 0.486 -1.987 -90.6 108.1 -47.5
C -0.544 -0.248 -2.170 6.2 -20.8 19.6
C 0.047 -0.728 -1.043 100.6 -62.3 -58.0
C -0.348 -0.484 0.229 -25.6 31.3 11.9
C 0.420 -1.002 1.336 3.2 -15.7 99.6
P 2.062 -0.247 1.628 -112.1 60.0 -54.5
O 2.912 -0.381 0.497 53.6 -6.8 -45.0
O 2.470 -0.812 2.945 11.4 -32.3 73.5
O 1.697 1.314 1.936 -23.2 -81.0 75.7
C -1.419 0.358 0.431 -36.4 45.3 -103.6
C -2.125 1.020 -0.799 96.3 -114.1 97.6
H -0.212 -0.511 -3.126 10.6 -5.5 -26.8
H 1.036 -1.365 -1.273 -52.9 31.6 23.0
H -0.137 -0.870 2.364 18.1 -1.0 -43.2
H 0.548 -2.086 1.294 5.9 1.1 -5.8
H 3.412 -0.851 2.985 26.1 -5.0 11.3
H 1.999 1.793 1.244 32.0 59.7 -77.8
H -1.736 0.624 1.383 -11.8 9.2 36.2
H -2.989 1.541 -0.591 -35.6 29.8 -5.1

Bond to hydrogen, length, relaxed length, force on H away from its neighbour:
C4–H14 1.046 1.079 29.3
C5–H15 1.199 1.081 -64.9
C7–H16 1.177 1.090 -46.4
C7–H17 1.092 1.091 -0.2
O10–H18 0.944 0.963 26.7
O11–H19 0.894 0.961 103.0
C12–H20 1.038 1.081 39.2
C13–H21 1.030 1.080 43.9